Conformers (computed, gas phase, atoms numbered as in the SMILES, hydrogens last, ±0.1 kcal/mol)

**CC(=O)CC/C(Br)=N\O**

conformer: shape | ΔE (kcal/mol)
1: C1-C2-C4-C5 176°; C2-C4-C5-C6 179°; C4-C5-C6-Br7 -86°; C6-N8-O9-H17 177° | 0.00
2: C1-C2-C4-C5 -179°; C2-C4-C5-C6 179°; C4-C5-C6-Br7 -85°; C6-N8-O9-H17 177° | 0.01
3: C1-C2-C4-C5 -167°; C2-C4-C5-C6 63°; C4-C5-C6-Br7 23°; C6-N8-O9-H17 177° | 0.71
4: C1-C2-C4-C5 -161°; C2-C4-C5-C6 77°; C4-C5-C6-Br7 -106°; C6-N8-O9-H17 177° | 1.47

**CC(=O)CC/C(CO)=N/O**

1: C1-C2-C4-C5 -171°; C2-C4-C5-C6 64°; C4-C5-C6-C7 -109°; C5-C6-C7-O8 -2°; C6-C7-O8-H20 65°; hydrogen bond O8-H···O3 1.96 Å | 0.00
2: C1-C2-C4-C5 -153°; C2-C4-C5-C6 68°; C4-C5-C6-C7 -178°; C5-C6-C7-O8 -118°; C6-C7-O8-H20 -61°; hydrogen bond O8-H···O10 2.09 Å | 1.46
3: C1-C2-C4-C5 -81°; C2-C4-C5-C6 -33°; C4-C5-C6-C7 -65°; C5-C6-C7-O8 17°; C6-C7-O8-H20 73°; hydrogen bond O8-H···O3 2.03 Å | 1.66
4: C1-C2-C4-C5 176°; C2-C4-C5-C6 178°; C4-C5-C6-C7 -180°; C5-C6-C7-O8 -117°; C6-C7-O8-H20 -60°; hydrogen bond O8-H···O10 2.09 Å | 2.21

**CC(=O)CC/C(Cc1ccccc1)=N/O**

1: C1-C2-C4-C5 161°; C2-C4-C5-C6 -80°; C4-C5-C6-C7 67°; C5-C6-C7-C8 -87°; C6-C7-C8-C9 -37° | 0.00
2: C1-C2-C4-C5 -150°; C2-C4-C5-C6 69°; C4-C5-C6-C7 179°; C5-C6-C7-C8 -77°; C6-C7-C8-C9 -64° | 1.14
3: C1-C2-C4-C5 -173°; C2-C4-C5-C6 -179°; C4-C5-C6-C7 71°; C5-C6-C7-C8 -82°; C6-C7-C8-C9 -53° | 2.22

**CC(=O)CC/C(Cc1ccccc1)=N\O**

1: C1-C2-C4-C5 -170°; C2-C4-C5-C6 72°; C4-C5-C6-C7 -106°; C5-C6-C7-C8 -57°; C6-C7-C8-C9 -72° | 0.00
2: C1-C2-C4-C5 -170°; C2-C4-C5-C6 71°; C4-C5-C6-C7 -109°; C5-C6-C7-C8 -60°; C6-C7-C8-C9 -70° | 0.01
3: C1-C2-C4-C5 -162°; C2-C4-C5-C6 84°; C4-C5-C6-C7 -70°; C5-C6-C7-C8 83°; C6-C7-C8-C9 -140° | 0.37
4: C1-C2-C4-C5 171°; C2-C4-C5-C6 176°; C4-C5-C6-C7 -100°; C5-C6-C7-C8 -67°; C6-C7-C8-C9 -67° | 1.46